**Tautomers (computed, isolated molecules, 298.15 K, from a machine-learned potential, ±0.5 kcal/mol)**

tautomer A,tautomer B,ΔH (A to B) (kcal/mol),ΔG (A to B) (kcal/mol)
C=CC1=CC=NC(=Cc2ccccc2)N1,C=Cc1ccnc(Cc2ccccc2)n1,-18.7,-18.5
C=CC1=NC(=Cc2ccccc2)NC=C1,C=Cc1ccnc(Cc2ccccc2)n1,-18.7,-18.5
C=Cc1ccnc(=S)[nH]1,C=Cc1ccnc(S)n1,-7.6,-7.5
C=Cc1cc[nH]c(=S)n1,C=Cc1ccnc(S)n1,-6.9,-6.9
C=CC1=NC=CC(=C(C)C)N1,C=Cc1nccc(C(C)C)n1,-18.2,-17.0
C=CC1=NC(=C(C)C)C=CN1,C=Cc1nccc(C(C)C)n1,-18.6,-17.5